**Isomers, computed (isolated molecules, 298.15 K)**

C14H11NOS (±0.7 kcal/mol)

| isomer | relative enthalpy (kcal/mol) |
| --- | --- |
| c1ccc(COc2nccc3ccsc23)cc1 | 0.0 |
| c1ccc(OCc2cccc3cnsc23)cc1 | 5.6 |
| c1ccc(OCc2cc3cnccc3s2)cc1 | 9.0 |
| N#Cc1ccc(C[C@@H](C=O)c2cccs2)cc1 | 12.8 |
| N#Cc1ccc([C@@H](O)/C=C/c2cccs2)cc1 | 20.3 |
| N#Cc1ccc(CO/C=C\c2cccs2)cc1 | 28.8 |

C17H23N5O2 (±0.3 kcal/mol)

| isomer | relative enthalpy (kcal/mol) |
| --- | --- |
| CO[C@@H]1[C@@H](OC)c2nnc(Cc3ccccn3)nc2C[C@@H]1N(C)C | 0.0 |
| CO[C@H]1[C@H](N(C)C)Cc2nc(Cc3ccccn3)nnc2[C@@H]1OC | 1.3 |
| CO[C@@H]1[C@H](OC)c2nnc(Cc3ccccn3)nc2C[C@H]1N(C)C | 1.3 |
| CO[C@@H]1[C@H](N(C)C)Cc2nc(Cc3ccccn3)nnc2[C@@H]1OC | 2.5 |

C13H22N2O3 (±0.8 kcal/mol)

| isomer | relative enthalpy (kcal/mol) |
| --- | --- |
| CC(=O)N[C@@H]1CCCC[C@H]1C(=O)[C@]1(C)CNCO1 | 0.0 |
| CC(=O)N[C@@H]1CC[C@@]23CCOC[C@@H]2NC[C@H]3[C@H]1O | 6.5 |
| O=C(O[C@@H]1CCNC1)[C@@H]1C[C@@H]2CNCC[C@H]2CO1 | 17.3 |
| O=C(N[C@@]12CCCC[C@H]1CCOC2)N1CCCO1 | 32.5 |
| O=C(O[C@@H]1CCCCNC1)[C@@H]1C[C@@H]2C[C@@H]2OCN1 | 41.7 |
| C[C@@]12CCCC[C@]1([N+](=O)[O-])[C@@H]1CCOC[C@@H]1NC2 | 72.8 |

C9H11FN2O (±0.6 kcal/mol)

| isomer | relative enthalpy (kcal/mol) |
| --- | --- |
| Cc1ccc(NC(=O)NCF)cc1 | 0.0 |
| O=C(NCF)NCc1ccccc1 | 3.0 |
| NC[C@@H](F)NC(=O)c1ccccc1 | 4.3 |
| CC(=O)Nc1cccc(NCF)c1 | 5.9 |
| NCCC(=O)Nc1cccc(F)c1 | 7.4 |
| CC(=O)NCNc1cccc(F)c1 | 8.1 |
| NCc1cccc(C(=O)NCF)c1 | 9.5 |
| NCCNC(=O)c1cccc(F)c1 | 9.9 |
| CNC(=O)[C@@H](N)c1ccc(F)cc1 | 10.0 |
| NCc1cccc(NC(=O)CF)c1 | 12.2 |
| CC(C)c1ccc(F)nc1/C=N/O | 51.1 |
| C#C[C@@]1(NN)C[C@@H](F)C[C@@H]1C#CO | 130.7 |

C17H32N2O3S (±1 kcal/mol)

| isomer | relative enthalpy (kcal/mol) |
| --- | --- |
| CC(C)(C)[C@@]12CCO[C@@H]1[C@H]([C@@H](NC1CCCC1)S(N)(=O)=O)CC2 | 0.0 |
| O=S(=O)([C@@H]1CCCCCOC1)[C@@H]1CN[C@H]2CCCCCN[C@H]2C1 | 27.5 |

C12H14O (±0.2 kcal/mol)

| isomer | relative enthalpy (kcal/mol) |
| --- | --- |
| CCCC(=O)/C=C/c1ccccc1 | 0.0 |
| CCCC(=O)/C=C\c1ccccc1 | 4.1 |